## Isomers, calculated (gas phase, 298.15 K)

### C10H12FNO2 (±0.03 eV)

isomer	relative enthalpy (eV)
CC(=O)NCOCc1ccc(F)cc1	0.395
N[C@@H](F)C(=O)OCCc1ccccc1	0.162
CC[C@@H](Nc1ccc(F)cc1)C(=O)O	0.000
N[C@@H](Cc1ccccc1)C(=O)OCF	0.206

### C11H10N6O2 (±0.04 eV)

isomer	relative enthalpy (eV)
CN(c1ccc2cccnc2n1)c1noc(NO)n1	4.360
C#Cc1ccnnc1N(C(=O)c1nnno1)C(C)C	6.638
NNc1c(C(=O)O)ccnc1/C=N/c1cnccn1	2.909
C#CN(C(=O)Nc1ccnc(CO)n1)c1ccn[nH]1	3.751
CNc1c(C=O)nnnc1[C@@](C)(C#N)c1cnoc1	5.974
O=C(Nc1cc2cn(CO)nc2nn1)c1ccc[nH]1	3.088
C#Cc1nnc(CNC(C)=O)nc1NC(=O)CC#N	3.937
CC(=O)Nc1nccc(NC(=O)c2cncnc2)n1	0.793
NC(=O)c1ccccc1NC(=O)Nc1ncncn1	0.000

### C10H12F2N4O3S (±0.013 eV)

isomer	relative enthalpy (eV)
C#C[C@@H]1C[C@@H](S(=O)(=O)c2cn[nH]n2)[C@@H](C(F)F)[C@H](N)O1	0.079
C#C[C@@H]1C[C@@H](S(=O)(=O)c2cn[nH]n2)[C@H](C(F)F)[C@H](N)O1	0.001
C#C[C@@H]1C[C@H](S(=O)(=O)c2cn[nH]n2)[C@@H](C(F)F)[C@@H](N)O1	0.000
C#C[C@@H]1C[C@@H](S(=O)(=O)c2cn[nH]n2)[C@H](C(F)F)[C@@H](N)O1	0.026

### C11H16O2S (±0.01 eV)

isomer	relative enthalpy (eV)
C#C[C@@H]1CC[C@@H](C(=O)OC)[C@H](SC)C1	0.000
C#C[C@@H]1CC[C@@H](C(=O)OC)[C@@H](SC)C1	0.031
C#C[C@@H]1CC[C@H](C(=O)OC)[C@H](SC)C1	0.059
C#C[C@@H]1CC[C@H](C(=O)OC)[C@@H](SC)C1	0.013